Bond strengths, computed (gas phase, 298.15 K, machine-learned potential, ±1.8 kJ/mol)

O=C(O)C1NC1Cl:

bond	radicals formed	bond dissociation enthalpy (kJ/mol)
O-H	[O]C(=O)C1NC1Cl + [H]	468
C-O	O=[C]C1NC1Cl + [OH]	465
C-H	O=C(O)C1N[C]1Cl + [H]	433
C-H	O=C(O)[C]1NC1Cl + [H]	433
C-C	O=[C]O + ClC1[CH]N1	417
N-H	O=C(O)C1[N]C1Cl + [H]	416
C-Cl	O=C(O)C1[CH]N1 + [Cl]	370

O=C(O)C1NC1S:

bond	radicals formed	bond dissociation enthalpy (kJ/mol)
O-H	[O]C(=O)C1NC1S + [H]	466
C-O	O=[C]C1NC1S + [OH]	463
C-H	O=C(O)[C]1NC1S + [H]	429
C-H	O=C(O)C1N[C]1S + [H]	418
C-C	O=[C]O + SC1[CH]N1	409
N-H	O=C(O)C1[N]C1S + [H]	407
S-H	O=C(O)C1NC1[S] + [H]	361
C-S	O=C(O)C1[CH]N1 + [SH]	332

O=CC1NC1C1CCC1:

bond	radicals formed	bond dissociation enthalpy (kJ/mol)
C-H	O=CC1N[C]1C1CCC1 + [H]	435
C-H	O=CC1NC1C1[CH]CC1 + [H]	422
C-H	O=CC1NC1C1C[CH]C1 + [H]	420
C-H	O=C[C]1NC1C1CCC1 + [H]	418
C-C	O=CC1[CH]N1 + [CH]1CCC1	411
N-H	O=CC1[N]C1C1CCC1 + [H]	411
C-H	O=CC1NC1[C]1CCC1 + [H]	405
C-C	[CH]=O + [CH]1NC1C1CCC1	388
C-H	O=[C]C1NC1C1CCC1 + [H]	380

O=CC1NC1Cl:

bond	radicals formed	bond dissociation enthalpy (kJ/mol)
C-H	O=CC1N[C]1Cl + [H]	432
C-H	O=C[C]1NC1Cl + [H]	417
N-H	O=CC1[N]C1Cl + [H]	416
C-H	O=[C]C1NC1Cl + [H]	383
C-C	[CH]=O + ClC1[CH]N1	381
C-Cl	O=CC1[CH]N1 + [Cl]	369

O=CC1NC1[SiH3]:

bond	radicals formed	bond dissociation enthalpy (kJ/mol)
C-H	O=C[C]1NC1[SiH3] + [H]	417
C-H	O=CC1N[C]1[SiH3] + [H]	410
N-H	O=CC1[N]C1[SiH3] + [H]	394
Si-H	O=CC1NC1[SiH2] + [H]	385
C-H	O=[C]C1NC1[SiH3] + [H]	381
C-C	[CH]=O + [SiH3]C1[CH]N1	381
C-Si	O=CC1[CH]N1 + [SiH3]	375

O=[N+]([O-])C1NC1CO:

bond	radicals formed	bond dissociation enthalpy (kJ/mol)
C-H	O=[N+]([O-])[C]1NC1CO + [H]	456
O-H	[O]CC1NC1[N+](=O)[O-] + [H]	452
C-H	O=[N+]([O-])C1N[C]1CO + [H]	440
N-H	O=[N+]([O-])C1[N]C1CO + [H]	423
C-C	O=[N+]([O-])C1[CH]N1 + [CH2]O	399
C-O	[CH2]C1NC1[N+](=O)[O-] + [OH]	390
C-H	O=[N+]([O-])C1NC1[CH]O + [H]	383
C-N	O=[N+][O-] + OCC1[CH]N1	287

OCCC1NC1CF:

bond	radicals formed	bond dissociation enthalpy (kJ/mol)
C-F	[CH2]C1NC1CCO + [F]	454
O-H	[O]CCC1NC1CF + [H]	446
C-H	OCCC1N[C]1CF + [H]	435
C-H	OCC[C]1NC1CF + [H]	434
C-C	[CH2]CO + FCC1[CH]N1	409
C-H	OC[CH]C1NC1CF + [H]	408
C-H	OCCC1NC1[CH]F + [H]	407
C-C	OCCC1[CH]N1 + [CH2]F	407
N-H	OCCC1[N]C1CF + [H]	404
C-O	[OH] + [CH2]CC1NC1CF	403
C-H	O[CH]CC1NC1CF + [H]	388
C-C	[CH2]O + [CH2]C1NC1CF	357

SC1NC1C1CO1:

bond	radicals formed	bond dissociation enthalpy (kJ/mol)
C-H	SC1NC1C1[CH]O1 + [H]	437
C-H	SC1NC1[C]1CO1 + [H]	432
C-C	SC1[CH]N1 + [CH]1CO1	425
C-H	SC1N[C]1C1CO1 + [H]	423
C-H	S[C]1NC1C1CO1 + [H]	422
N-H	SC1[N]C1C1CO1 + [H]	405
S-H	[S]C1NC1C1CO1 + [H]	351
C-S	[SH] + [CH]1NC1C1CO1	337